# Effects of one substituent (computed, gas phase, 298.15 K, ±2 kJ/mol)

## Bond dissociation enthalpy

substituent: molecule, product, bond dissociation enthalpy (kJ/mol)
- silyl: CC(=O)OC([SiH3])CC(C)C, CC(=O)OC([SiH3])[CH]C(C)C + [H], 411.9
- isopropyl: CC(=O)OC(CC(C)C)C(C)C, CC(=O)OC([CH]C(C)C)C(C)C + [H], 417.2
- H: CC(=O)OCCC(C)C, CC(=O)OC[CH]C(C)C + [H], 418.5
- isopropenyl: C=C(C)C(CC(C)C)OC(C)=O, C=C(C)C([CH]C(C)C)OC(C)=O + [H], 419.9
- methylthio: CSC(CC(C)C)OC(C)=O, CSC([CH]C(C)C)OC(C)=O + [H], 420.1
- 4-pyridyl: CC(=O)OC(CC(C)C)c1ccncc1, CC(=O)OC([CH]C(C)C)c1ccncc1 + [H], 421.4
- propynyl: CC#CC(CC(C)C)OC(C)=O, CC#CC([CH]C(C)C)OC(C)=O + [H], 421.8

substituent: molecule, product, bond dissociation enthalpy (kJ/mol)
- hydroxy: O=C=C(CO)c1ccncc1, O=C=[C]c1ccncc1 + [CH2]O, 357.7
- chloromethyl: O=C=C(CCCl)c1ccncc1, O=C=[C]c1ccncc1 + [CH2]CCl, 365.4
- methyl: CCC(=C=O)c1ccncc1, [CH2]C + O=C=[C]c1ccncc1, 366.9
- ethyl: CCCC(=C=O)c1ccncc1, [CH2]CC + O=C=[C]c1ccncc1, 369.2
- H: CC(=C=O)c1ccncc1, [CH3] + O=C=[C]c1ccncc1, 370.2
- propargyl: C#CCCC(=C=O)c1ccncc1, C#CC[CH2] + O=C=[C]c1ccncc1, 372.1

## Proton affinity

substituent: molecule, product, proton affinity (kJ/mol)
- methylsulfonyl: CS(=O)(=O)CNC(=O)CN[N+](=O)[O-], CS(=O)(=O)CNC(=[OH+])CN[N+](=O)[O-], 841.5
- bromo: O=C(CN[N+](=O)[O-])NCBr, O=[N+]([O-])NCC(=[OH+])NCBr, 849.2
- carboxy: O=C(O)CNC(=O)CN[N+](=O)[O-], O=C(O)CNC(=[OH+])CN[N+](=O)[O-], 860.1
- formyl: O=CCNC(=O)CN[N+](=O)[O-], O=CCNC(=[OH+])CN[N+](=O)[O-], 868.6
- H: CNC(=O)CN[N+](=O)[O-], CNC(=[OH+])CN[N+](=O)[O-], 873.5
- methoxy: COCNC(=O)CN[N+](=O)[O-], COCNC(=[OH+])CN[N+](=O)[O-], 873.8
- methoxycarbonyl: COC(=O)CNC(=O)CN[N+](=O)[O-], COC(=O)CNC(=[OH+])CN[N+](=O)[O-], 884.8
- amino: NCNC(=O)CN[N+](=O)[O-], NCNC(=[OH+])CN[N+](=O)[O-], 901.6